# Computed enthalpies of isomers (gas phase, 298.15 K)

## C6H8O3 (±0.008 eV)

{"isomer": "C#CC[C@H](O)[C@@H](O)C=O", "delta_h_relative_to_the_lowest_isomer_listed_ev": 0.000}
{"isomer": "C#CC[C@H](O)[C@H](O)C=O", "delta_h_relative_to_the_lowest_isomer_listed_ev": 0.016}

## C11H11F3N2O2 (±0.012 eV)

{"isomer": "O=C(Nc1ccncc1)[C@]1(C(F)F)CO[C@H](F)C1", "delta_h_relative_to_the_lowest_isomer_listed_ev": 0.000}
{"isomer": "O=C(Nc1ccncc1)[C@]1(C(F)F)CO[C@@H](F)C1", "delta_h_relative_to_the_lowest_isomer_listed_ev": 0.054}

## C8H15O2P (±0.009 eV)

{"isomer": "CP(C)[C@]1(O)CC[C@@H](C=O)C1", "delta_h_relative_to_the_lowest_isomer_listed_ev": 0.000}
{"isomer": "CP(C)[C@]1(O)CC[C@H](C=O)C1", "delta_h_relative_to_the_lowest_isomer_listed_ev": 0.052}

## C6H8F2O2 (±0.02 eV)

{"isomer": "COC(=O)/C=C(\\C)C(F)F", "delta_h_relative_to_the_lowest_isomer_listed_ev": 0.000}
{"isomer": "O/C(=C\\[C@H]1CO1)CC(F)F", "delta_h_relative_to_the_lowest_isomer_listed_ev": 1.205}
{"isomer": "O/C(=C\\C(F)F)C[C@H]1CO1", "delta_h_relative_to_the_lowest_isomer_listed_ev": 1.318}

## C14H14O2 (±0.011 eV)

{"isomer": "C#CC[C@H]1COC(=O)[C@@H]1Cc1ccccc1", "delta_h_relative_to_the_lowest_isomer_listed_ev": 0.000}
{"isomer": "C#CC[C@H]1COC(=O)[C@H]1Cc1ccccc1", "delta_h_relative_to_the_lowest_isomer_listed_ev": 0.078}

## C7H14O3S2 (±0.02 eV)

{"isomer": "CC(C)CC(=O)SCS(C)(=O)=O", "delta_h_relative_to_the_lowest_isomer_listed_ev": 0.000}
{"isomer": "CS(=O)(=O)[C@H]1CSC[C@@H]1CCO", "delta_h_relative_to_the_lowest_isomer_listed_ev": 0.269}
{"isomer": "CS[C@H]1CCC[C@H](S(C)(=O)=O)O1", "delta_h_relative_to_the_lowest_isomer_listed_ev": 0.518}
{"isomer": "CCO[C@H]1CCS[C@@H]1S(C)(=O)=O", "delta_h_relative_to_the_lowest_isomer_listed_ev": 0.531}
{"isomer": "CC(C)COC(=S)CS(C)(=O)=O", "delta_h_relative_to_the_lowest_isomer_listed_ev": 0.564}
{"isomer": "CSC[C@H](CCC=O)S(C)(=O)=O", "delta_h_relative_to_the_lowest_isomer_listed_ev": 0.567}
{"isomer": "CO[C@H]1CSC[C@@H](S(C)(=O)=O)C1", "delta_h_relative_to_the_lowest_isomer_listed_ev": 0.599}
{"isomer": "CC(C)[C@H]1SCO[C@@H]1S(C)(=O)=O", "delta_h_relative_to_the_lowest_isomer_listed_ev": 0.620}